Calculated conformers of N#C[C@@](O)(CC1CC1)C(F)F (gas phase, atoms numbered as in the SMILES, hydrogens last, ±0.4 kJ/mol):

conformer,shape,relative energy (kJ/mol)
1,C2-C3-O4-H12 -66°; C2-C3-C5-C6 57°; C3-C5-C6-C7 158°; C2-C3-C9-F10 67°,0.0
2,C2-C3-O4-H12 -58°; C2-C3-C5-C6 178°; C3-C5-C6-C7 -161°; C2-C3-C9-F10 60°,0.4
3,C2-C3-O4-H12 -65°; C2-C3-C5-C6 -57°; C3-C5-C6-C7 -154°; C2-C3-C9-F10 -175°,4.9
4,C2-C3-O4-H12 -59°; C2-C3-C5-C6 55°; C3-C5-C6-C7 -153°; C2-C3-C9-F10 64°,5.0
5,C2-C3-O4-H12 -42°; C2-C3-C5-C6 -57°; C3-C5-C6-C7 158°; C2-C3-C9-F10 -178°,8.3